Enthalpies of isomers (calculated, gas phase, 298.15 K)

**C5H7FS (±0.7 kJ/mol)**

isomer: ΔH relative to the lowest isomer listed (kJ/mol)
F/C(=C/S)C1CC1: 10.1
F/C(=C\S)C1CC1: 0.0

**C15H18O (±1.1 kJ/mol)**

COc1ccc(/C(=C/C2CC2)C2CC2)cc1: 0.7
COc1ccc(/C(=C\C2CC2)C2CC2)cc1: 0.0

**C13H22N3O3P (±4 kJ/mol)**

CP(C)c1noc2c1C[C@H](O[C@@H]1C[C@H](N)C[C@@H]1NO)C2: 226.1
CP(C)[C@H]1CCCOCC[C@H]1NC(=O)c1cnoc1N: 0.0

**C12H12FNO2 (±3 kJ/mol)**

O=[N+]([O-])[C@H]1C=CCC[C@@H]1c1ccc(F)cc1: 301.3
C=C[C@H](O/C=C/C(N)=O)c1ccc(F)cc1: 114.7
N#CC[C@H](O)CC(=O)Cc1ccc(F)cc1: 45.2
CC(=O)C[C@H]1C(=O)N[C@H]1c1ccc(F)cc1: 36.6
CC(=O)O[C@H](CCF)c1ccc(C#N)cc1: 9.5
CC(=O)O[C@H](CC#N)Cc1ccc(F)cc1: 0.0